Calculated conformers (isolated molecules, atoms numbered as in the SMILES, hydrogens last, ±0.4 kJ/mol):

**OC[C@H]1CC[C@@H](OC(F)(F)F)C[C@](/C=N/O)(Sc2ccco2)CC1**

conformer	shape	relative energy (kJ/mol)
1	H25-O1-C2-C3 -179°; O1-C2-C3-C4 61°; C5-C6-O7-C8 -109°; C6-O7-C8-F9 -63°; C12-C13-C14-N15 1°	0.0
2	H25-O1-C2-C3 81°; O1-C2-C3-C4 171°; C5-C6-O7-C8 -111°; C6-O7-C8-F9 178°; C12-C13-C14-N15 0°	1.6
3	H25-O1-C2-C3 -78°; O1-C2-C3-C4 61°; C5-C6-O7-C8 -109°; C6-O7-C8-F9 178°; C12-C13-C14-N15 124°	13.9
4	H25-O1-C2-C3 -72°; O1-C2-C3-C4 -63°; C5-C6-O7-C8 -66°; C6-O7-C8-F9 -38°; C12-C13-C14-N15 2°	17.4
5	H25-O1-C2-C3 178°; O1-C2-C3-C4 -64°; C5-C6-O7-C8 57°; C6-O7-C8-F9 173°; C12-C13-C14-N15 136°	23.2

**c1[nH]nc2c1S[C@H]1SCCC[C@H]21**

conformer	shape	relative energy (kJ/mol)
1	S6 on C7 equatorial; C4 on C12 equatorial	0.0
2	differs in other angles	18.6

**c1[nH]nc2c1S[C@H]1SCCC[C@@H]21**

conformer	shape	relative energy (kJ/mol)
1	S6 on C7 axial; C4 on C12 equatorial	0.0
2	S6 on C7 equatorial; C4 on C12 axial	4.8
3	differs in other angles	14.1
4	differs in other angles	22.5

**O=C(O)c1c(C#Cc2nc(Cl)no2)c(CO)nc2ccccc12**

conformer	shape	relative energy (kJ/mol)
1	O1-C2-O3-H24 3°; O1-C2-C4-C5 -127°; C5-C14-C15-O16 -179°; C14-C15-O16-H27 -1°; hydrogen bond O16-H···N17 1.99 Å	0.0
2	O1-C2-O3-H24 3°; O1-C2-C4-C5 -127°; C5-C14-C15-O16 -179°; C14-C15-O16-H27 -1°; hydrogen bond O16-H···N17 1.99 Å	0.3

**C[C@H](CN)C[N+](=O)[O-]**

conformer	shape	relative energy (kJ/mol)
1	C1-C2-C3-N4 -66°; C2-C3-N4-H15 -88°; C1-C2-C5-N6 179°; C2-C5-N6-O7 -98°	0.0
2	C1-C2-C3-N4 177°; C2-C3-N4-H15 -70°; C1-C2-C5-N6 -62°; C2-C5-N6-O7 119°	1.1
3	C1-C2-C3-N4 -59°; C2-C3-N4-H15 -158°; C1-C2-C5-N6 -172°; C2-C5-N6-O7 63°	3.7
4	C1-C2-C3-N4 -62°; C2-C3-N4-H15 76°; C1-C2-C5-N6 -60°; C2-C5-N6-O7 -66°	3.7
5	C1-C2-C3-N4 66°; C2-C3-N4-H15 -171°; C1-C2-C5-N6 -175°; C2-C5-N6-O7 -119°	5.6

**C=C(C)CSCC(C)(C)C**

conformer	shape	relative energy (kJ/mol)
1	C1-C2-C4-S5 -112°; C2-C4-S5-C6 64°; C4-S5-C6-C7 98°; S5-C6-C7-C8 -178°	0.0
2	C1-C2-C4-S5 112°; C2-C4-S5-C6 -67°; C4-S5-C6-C7 137°; S5-C6-C7-C8 -64°	1.8
3	C1-C2-C4-S5 -112°; C2-C4-S5-C6 69°; C4-S5-C6-C7 -159°; S5-C6-C7-C8 -56°	1.8
4	C1-C2-C4-S5 -112°; C2-C4-S5-C6 67°; C4-S5-C6-C7 176°; S5-C6-C7-C8 61°	2.1